## Reaction enthalpies from bond strengths, computed (gas phase, 298.15 K, bond dissociation enthalpies in kJ/mol, ±2 kJ/mol)

NCc1ccnnn1 + hydrogen peroxide, OO → OCc1ccnnn1 + hydroxylamine, NO
Broken: C-N in NCc1ccnnn1 319.0, O-O in hydrogen peroxide, OO 209.5
Formed: C-O in OCc1ccnnn1 352.6, N-O in hydroxylamine, NO 265.9
ΔH = 528.5 - 618.5 = -90.0 kJ/mol